Distorted molecules: calculated positions (Å) and forces (eV/Å, ±0.009); atoms in the order of the SMILES, hydrogens last

**C=NOC(=O)CC(F)(F)F**

Energy above the relaxed shape: 4.108 eV

atom x y z Fx Fy Fz
C1 0.895 -1.262 2.703 -9.418 -10.933 -15.935
N2 0.627 -0.773 1.518 0.403 2.420 2.044
O3 -0.012 -1.543 0.507 1.593 -0.757 4.553
C4 -0.424 -0.780 -0.530 3.938 5.275 7.590
O5 -0.735 -1.404 -1.378 -4.182 -4.831 -9.741
C6 -0.183 0.703 -0.385 5.603 -2.055 -8.906
C7 -0.564 1.435 -1.713 -1.184 -0.533 -0.064
F8 0.005 0.947 -2.820 0.933 0.231 0.609
F9 -0.326 2.754 -1.633 0.514 -0.412 0.145
F10 -1.867 1.326 -1.985 -0.693 -0.007 0.539
H11 1.389 -0.998 3.359 8.290 5.993 10.943
H12 0.800 -2.499 2.564 -0.138 2.864 1.343
H13 -0.508 1.199 0.327 -3.649 3.994 6.812
H14 0.967 0.979 -0.349 -2.011 -1.247 0.068

Bond to hydrogen, length, relaxed length, force on H away from its neighbour:
C1–H11 0.863 1.080 14.904
C1–H12 1.248 1.083 -2.977
C6–H13 0.927 1.088 8.652
C6–H14 1.183 1.088 -2.243

**COC[C@H]1N[C@H]1C#N**

Energy above the relaxed shape: 0.773 eV

atom x y z Fx Fy Fz
C1 -1.768 0.610 1.168 -0.637 1.476 -2.291
O2 -0.546 0.883 0.433 -1.035 0.027 0.450
C3 -0.561 0.367 -0.885 1.530 -0.351 1.393
C4 0.884 -0.004 -1.200 -2.026 3.336 -5.054
N5 2.024 0.611 -0.471 -1.221 1.740 1.026
C6 1.702 -0.793 -0.453 1.465 -3.297 4.525
C7 1.198 -1.453 0.757 -1.405 0.164 1.456
N8 0.680 -1.911 1.703 0.881 0.402 -1.268
H9 -2.650 1.091 0.604 1.132 -0.718 0.734
H10 -1.942 -0.451 1.227 0.064 -0.390 0.316
H11 -1.701 1.117 2.109 0.234 -0.117 0.491
H12 -1.081 -0.560 -0.891 -0.906 -0.828 -0.148
H13 -0.989 1.045 -1.607 -0.013 0.367 -0.183
H14 1.063 -0.016 -2.310 -0.200 -0.075 1.123
H15 1.544 1.139 0.336 1.032 -1.386 -1.242
H16 2.417 -1.474 -0.803 1.105 -0.349 -1.327

Bond to hydrogen, length, relaxed length, force on H away from its neighbour:
C1–H9 1.152 1.093 -1.526
C1–H10 1.077 1.093 0.391
C1–H11 1.071 1.085 0.391
C3–H12 1.063 1.096 1.166
C3–H13 1.079 1.094 0.358
C4–H14 1.124 1.082 -1.140
N5–H15 1.077 1.016 -2.070
C6–H16 1.048 1.080 1.424

**CC(=O)O[C@H](C=O)CN**

Energy above the relaxed shape: 1.303 eV

atom x y z Fx Fy Fz
C1 -0.531 -1.611 -2.418 2.444 -0.705 4.388
C2 -0.780 -0.425 -1.429 -1.759 -0.535 -1.786
O3 -1.518 0.489 -1.726 0.441 0.008 0.238
O4 -0.218 -0.534 -0.225 0.236 -1.058 0.168
C5 -0.526 0.524 0.681 8.380 1.178 -2.233
C6 0.130 1.852 0.059 -1.685 -2.736 0.924
O7 -0.152 2.875 0.566 -0.057 2.246 0.723
C8 0.136 0.293 1.984 1.902 -3.989 -0.691
N9 1.643 0.084 1.728 -1.002 1.547 1.653
H10 -0.637 -2.588 -1.777 -0.309 1.663 -1.608
H11 -1.014 -1.542 -3.348 -0.929 0.085 -0.687
H12 0.567 -1.570 -2.551 -0.379 -0.134 -0.359
H13 -1.449 0.702 0.760 -7.403 1.073 0.443
H14 0.728 1.735 -0.818 0.807 -0.087 -0.829
H15 -0.041 1.090 2.651 -0.056 0.833 0.664
H16 -0.287 -0.690 2.358 0.228 1.187 0.186
H17 2.154 0.032 2.629 -0.642 0.024 -0.949
H18 1.825 -0.758 1.227 -0.217 -0.602 -0.245

Bond to hydrogen, length, relaxed length, force on H away from its neighbour:
C1–H10 1.173 1.087 -2.235
C1–H11 1.050 1.084 1.041
C1–H12 1.107 1.089 -0.338
C5–H13 0.943 1.089 7.483
C6–H14 1.068 1.102 1.142
C8–H15 1.054 1.090 1.059
C8–H16 1.134 1.094 -1.053
N9–H17 1.037 1.009 -1.142
N9–H18 0.997 1.011 0.592

**N#Cc1cc(OC(F)(F)F)on1**

Energy above the relaxed shape: 4.030 eV

atom x y z Fx Fy Fz
N1 -4.182 -0.032 0.966 -16.781 1.947 8.079
C2 -3.243 -0.102 0.512 14.950 -2.680 -7.543
C3 -2.037 -0.482 -0.028 9.649 2.173 0.551
C4 -0.587 0.261 0.262 -1.208 2.473 -0.012
C5 0.293 -0.561 -0.404 -3.153 2.231 1.494
O6 1.582 -0.522 -0.573 1.210 -2.682 -1.789
C7 2.236 0.462 -0.126 3.779 5.645 1.075
F8 3.613 0.365 -0.430 -3.536 -0.063 0.556
F9 2.136 0.618 1.226 0.176 -0.114 -1.723
F10 1.784 1.711 -0.713 1.142 -2.735 1.353
O11 -0.303 -1.637 -0.960 1.081 1.435 1.662
N12 -1.528 -1.563 -0.502 -6.634 -4.029 -2.150
H13 -0.358 1.382 0.756 -0.677 -3.600 -1.554

Bond to hydrogen, length, relaxed length, force on H away from its neighbour:
C4–H13 1.246 1.073 -3.979

**CO[C@](O)(C[C@@H]1CO1)OC(F)(F)F**

Energy above the relaxed shape: 6.083 eV

atom x y z Fx Fy Fz
C1 0.514 2.704 0.440 -3.599 -1.332 9.711
O2 0.692 1.065 0.807 0.750 8.012 2.052
C3 0.224 0.476 -0.179 -0.269 -8.202 -4.401
O4 -1.105 0.570 -0.583 13.306 15.661 -11.712
C5 0.503 -1.102 0.256 -0.339 0.014 0.087
C6 -0.220 -1.401 1.564 -3.365 -0.903 -3.998
C7 -1.206 -2.534 1.602 1.648 1.222 -0.526
O8 -1.746 -1.141 1.332 1.808 -2.834 0.597
O9 1.112 0.660 -1.397 -1.158 -0.486 1.707
C10 0.579 0.314 -2.631 9.257 5.923 2.496
F11 -0.060 1.310 -3.003 -3.809 2.384 -2.505
F12 0.108 -0.774 -2.712 -3.439 -6.195 -1.193
F13 1.808 0.393 -3.442 -2.022 -0.915 0.753
H14 1.031 2.987 -0.315 3.190 1.058 -5.195
H15 -0.590 3.011 0.495 1.638 -1.132 -0.693
H16 0.937 3.244 1.436 -0.656 -1.610 -2.355
H17 -1.536 0.084 -0.192 -12.591 -14.441 11.792
H18 1.600 -1.165 0.519 -1.034 -0.154 -1.036
H19 0.088 -1.836 -0.543 1.188 1.303 1.252
H20 0.041 -0.910 2.413 1.004 1.056 2.363
H21 -1.358 -2.883 2.631 -0.597 -0.095 -0.721
H22 -1.066 -3.320 0.752 -0.911 1.668 1.522

Bond to hydrogen, length, relaxed length, force on H away from its neighbour:
C1–H14 0.958 1.088 6.129
C1–H15 1.147 1.087 -1.912
C1–H16 1.209 1.085 -2.888
O4–H17 0.758 0.968 22.496
C5–H18 1.130 1.088 -1.237
C5–H19 1.162 1.088 -2.109
C6–H20 1.015 1.081 2.746
C7–H21 1.097 1.082 -0.563
C7–H22 1.166 1.082 -2.343

**C[S@](=O)[C@@H]1CC[C@@H](Cl)C1**

Energy above the relaxed shape: 3.599 eV

atom x y z Fx Fy Fz
C1 -0.653 -1.502 -2.280 4.580 1.404 -6.477
S2 0.686 -0.217 -1.904 -6.498 1.807 -2.478
O3 1.740 -0.956 -1.371 4.234 -2.562 2.592
C4 -0.442 0.420 -0.616 9.741 -0.546 5.750
C5 0.567 1.609 0.161 -0.496 -1.810 0.434
C6 0.995 0.910 1.550 -3.969 7.481 -0.648
C7 -0.163 0.134 1.936 -1.616 -1.363 1.552
Cl8 -1.743 1.078 2.440 1.693 -0.369 -0.115
C9 -0.492 -0.504 0.647 -5.418 -2.876 -2.588
H10 -0.707 -2.048 -1.452 -0.413 -2.522 3.101
H11 -1.523 -0.999 -2.615 -0.869 0.190 -0.298
H12 -0.031 -2.060 -3.253 -2.320 1.045 2.858
H13 -1.237 0.844 -0.932 -5.435 2.551 -2.295
H14 -0.087 2.400 0.463 -0.322 0.685 -0.198
H15 1.454 2.004 -0.371 -0.693 -0.409 -0.072
H16 1.807 0.420 1.403 4.993 -3.787 -0.709
H17 1.234 1.793 2.185 -0.126 -0.822 0.089
H18 0.063 -0.604 2.773 -0.718 1.000 -1.065
H19 -1.617 -1.033 0.575 2.678 1.339 0.764
H20 0.118 -1.369 0.508 0.977 -0.436 -0.196

Bond to hydrogen, length, relaxed length, force on H away from its neighbour:
C1–H10 0.993 1.087 3.994
C1–H11 1.059 1.089 0.898
C1–H12 1.283 1.088 -3.748
C4–H13 0.955 1.090 6.418
C5–H14 1.070 1.088 0.647
C5–H15 1.107 1.089 -0.667
C6–H16 0.960 1.092 6.267
C6–H17 1.114 1.086 -0.628
C7–H18 1.139 1.084 -1.574
C9–H19 1.245 1.087 -3.032
C9–H20 1.068 1.095 0.937